**Reaction energies (computed, gas phase, 298.15 K, from a machine-learned potential, ±3 kJ/mol)**

reaction: type; reaction enthalpy (kJ/mol); Gibbs energy of reaction (kJ/mol)
- C#Cc1cscc1-c1ccccc1 + C -> C#C + Cc1cscc1-c1ccccc1: exchange of groups with methane; 34; 33
- C#Cc1cscc1-c1ccccc1 + ClCl -> C#Cc1cscc1-c1ccccc1Cl + Cl: chlorination of the aromatic ring; -117; -115
- C#Cc1cscc1-c1ccccc1 + O[N+](=O)[O-] -> C#Cc1c(-c2ccccc2)csc1[N+](=O)[O-] + O: nitration of the aromatic ring with nitric acid; -98; -92
- C#Cc1cscc1-c1ccccc1 + ClCl -> C#Cc1cscc1-c1cccc(Cl)c1 + Cl: chlorination of the aromatic ring; -124; -121
- C#Cc1cscc1Br + Cl -> C#Cc1cscc1Cl + Br: exchange of bromine for chlorine; 6; 6
- C#Cc1cscc1Br + O[N+](=O)[O-] -> C#Cc1csc([N+](=O)[O-])c1Br + O: nitration of the aromatic ring with nitric acid; -90; -85
- C#Cc1cscc1Br + C -> C#C + Cc1cscc1Br: exchange of groups with methane; 25; 24
- C#Cc1cscc1Br + [H][H] -> C=Cc1cscc1Br: hydrogenation of the C#C bond to C=C; -173; -137